Calculated geometry (gas phase, Å, at the energy minimum):

23
C8H11NO2S
S 1.977 1.094 0.588
O -2.842 1.400 1.054
H -2.161 -0.992 0.829
C -0.074 -0.735 1.161
C -1.279 -0.796 0.212
H 3.839 -1.155 -1.498
C 1.958 -1.278 -0.335
H -0.275 0.018 1.923
H 1.668 -2.297 -0.545
N -1.125 -2.066 -0.562
O -1.222 -1.944 -1.758
C -1.500 0.429 -0.649
C 3.271 0.630 -0.431
H -1.994 2.505 -0.489
H -2.352 0.252 -1.305
C 1.223 -0.447 0.467
H -0.631 0.595 -1.289
H 4.061 1.325 -0.659
H -3.052 2.200 1.537
C -1.755 1.672 0.176
C 3.131 -0.662 -0.851
H -0.003 -1.694 1.675
H -0.863 1.946 0.747

Structure: O=N[C@H](CCO)Cc1cccs1

26
C11H13FO
C 2.936 1.821 -0.070
H -1.478 -2.816 1.484
H -0.833 -0.668 2.465
C -2.000 -2.095 -0.452
H -0.405 1.654 2.117
C 0.546 1.533 0.202
H -2.850 -1.707 1.467
C 0.444 1.202 -1.150
C 1.797 1.833 0.730
H -1.156 -4.022 -0.580
O -1.526 0.440 0.872
H -0.524 0.948 -1.560
H 0.038 -0.912 0.937
C 2.795 1.491 -1.403
H -1.307 2.427 0.808
F 3.888 1.465 -2.185
H 1.890 2.078 1.781
H 1.509 0.919 -3.010
C -1.597 -3.184 -1.104
H -1.699 -3.269 -2.176
H -2.436 -1.271 -1.004
C -1.870 -1.906 1.027
C -0.693 1.565 1.063
C 1.568 1.176 -1.963
H 3.915 2.048 0.326
C -0.951 -0.751 1.378

Structure: C=CCCOCc1ccc(F)cc1